## Bond dissociation enthalpies, computed (gas phase, 298.15 K, machine-learned potential, ±2 kJ/mol)

### C=Cc1ccc([N+](=O)[O-])nn1

bond: radicals formed | bond dissociation enthalpy (kJ/mol)
- C-C: vinyl radical, [CH]=C + O=[N+]([O-])c1cc[c]nn1 | 483.6
- C-H: [CH]=Cc1ccc([N+](=O)[O-])nn1 + hydrogen atom, [H] | 464.0
- C-H: C=[C]c1ccc([N+](=O)[O-])nn1 + hydrogen atom, [H] | 442.6
- C-H: C=Cc1[c]cc([N+](=O)[O-])nn1 + hydrogen atom, [H] | 466.4
- C-H: C=Cc1c[c]c([N+](=O)[O-])nn1 + hydrogen atom, [H] | 476.1
- C-N: C=Cc1cc[c]nn1 + O=[N+][O-] | 273.2

### CCOC(=CC12CCCCC1CCO2)c1cc(C(N)=O)ccn1

- C-C: methyl radical, [CH3] + [CH2]OC(=CC12CCCCC1CCO2)c1cc(C(N)=O)ccn1 | 374.4
- C-O: ethyl radical, [CH2]C + NC(=O)c1ccnc(C([O])=CC23CCCCC2CCO3)c1 | 259.5
- C-O: CC[O] + NC(=O)c1ccnc([C]=CC23CCCCC2CCO3)c1 | 379.2
- C-C: [CH]=C(OCC)c1cc(C(N)=O)ccn1 + C1CCC2CCO[C]2C1 | 390.8
- C-C: CCO[C]=CC12CCCCC1CCO2 + NC(=O)c1c[c]ncc1 | 454.8
- C-C: CCOC(=CC12CCCCC1CCO2)c1c[c]ccn1 + N[C]=O | 409.8
- C-N: CCOC(=CC12CCCCC1CCO2)c1cc([C]=O)ccn1 + amino radical, [NH2] | 413.0
- C-H: [CH2]COC(=CC12CCCCC1CCO2)c1cc(C(N)=O)ccn1 + hydrogen atom, [H] | 431.3
- C-H: C[CH]OC(=CC12CCCCC1CCO2)c1cc(C(N)=O)ccn1 + hydrogen atom, [H] | 401.6
- C-H: CCOC(=[C]C12CCCCC1CCO2)c1cc(C(N)=O)ccn1 + hydrogen atom, [H] | 456.8
- C-H: CCOC(=CC12[CH]CCCC1CCO2)c1cc(C(N)=O)ccn1 + hydrogen atom, [H] | 422.9
- C-H: CCOC(=CC12C[CH]CCC1CCO2)c1cc(C(N)=O)ccn1 + hydrogen atom, [H] | 418.7
- C-H: CCOC(=CC12CC[CH]CC1CCO2)c1cc(C(N)=O)ccn1 + hydrogen atom, [H] | 412.7
- C-H: CCOC(=CC12CCC[CH]C1CCO2)c1cc(C(N)=O)ccn1 + hydrogen atom, [H] | 408.1
- C-H: CCOC(=CC12CCCC[C]1CCO2)c1cc(C(N)=O)ccn1 + hydrogen atom, [H] | 404.0
- C-H: CCOC(=CC12CCCCC1[CH]CO2)c1cc(C(N)=O)ccn1 + hydrogen atom, [H] | 419.8
- C-H: CCOC(=CC12CCCCC1C[CH]O2)c1cc(C(N)=O)ccn1 + hydrogen atom, [H] | 399.6
- C-H: CCOC(=CC12CCCCC1CCO2)c1[c]c(C(N)=O)ccn1 + hydrogen atom, [H] | 480.5
- N-H: CCOC(=CC12CCCCC1CCO2)c1cc(C([NH])=O)ccn1 + hydrogen atom, [H] | 471.8
- C-H: CCOC(=CC12CCCCC1CCO2)c1cc(C(N)=O)[c]cn1 + hydrogen atom, [H] | 472.4
- C-H: CCOC(=CC12CCCCC1CCO2)c1cc(C(N)=O)c[c]n1 + hydrogen atom, [H] | 442.0

### CC(C)(C)c1ccc2ccc(CN)cc2n1

- C-C: methyl radical, [CH3] + C[C](C)c1ccc2ccc(CN)cc2n1 | 315.8
- C-C: tert-butyl radical, C[C](C)C + NCc1ccc2cc[c]nc2c1 | 396.0
- C-C: CC(C)(C)c1ccc2cc[c]cc2n1 + [CH2]N | 400.2
- C-N: [CH2]c1ccc2ccc(C(C)(C)C)nc2c1 + amino radical, [NH2] | 304.2
- C-H: [CH2]C(C)(C)c1ccc2ccc(CN)cc2n1 + hydrogen atom, [H] | 426.3
- C-H: CC(C)(C)c1[c]cc2ccc(CN)cc2n1 + hydrogen atom, [H] | 467.1
- C-H: CC(C)(C)c1c[c]c2ccc(CN)cc2n1 + hydrogen atom, [H] | 468.5
- C-H: CC(C)(C)c1ccc2[c]cc(CN)cc2n1 + hydrogen atom, [H] | 470.9
- C-H: CC(C)(C)c1ccc2c[c]c(CN)cc2n1 + hydrogen atom, [H] | 472.1
- C-H: CC(C)(C)c1ccc2ccc([CH]N)cc2n1 + hydrogen atom, [H] | 328.7
- N-H: CC(C)(C)c1ccc2ccc(C[NH])cc2n1 + hydrogen atom, [H] | 419.7
- C-H: CC(C)(C)c1ccc2ccc(CN)[c]c2n1 + hydrogen atom, [H] | 480.1

### NCC1(C(=O)O)CCC1

- C-N: amino radical, [NH2] + [CH2]C1(C(=O)O)CCC1 | 366.0
- C-C: [CH2]N + O=C(O)[C]1CCC1 | 326.0
- C-C: NC[C]1CCC1 + O=[C]O | 395.4
- C-O: NCC1([C]=O)CCC1 + hydroxyl radical, [OH] | 459.3
- N-H: [NH]CC1(C(=O)O)CCC1 + hydrogen atom, [H] | 424.7
- C-H: N[CH]C1(C(=O)O)CCC1 + hydrogen atom, [H] | 387.9
- O-H: NCC1(C([O])=O)CCC1 + hydrogen atom, [H] | 459.5
- C-H: NCC1(C(=O)O)[CH]CC1 + hydrogen atom, [H] | 425.3
- C-H: NCC1(C(=O)O)C[CH]C1 + hydrogen atom, [H] | 418.3